Electron affinities of radicals (computed, isolated molecules, 298.15 K, ±0.5 kcal/mol):

radical: anion, electron affinity (kcal/mol)
CC(=O)C[C](N)C#N: CC(=O)C[C-](N)C#N, 28.4
CC(=O)CC([NH])C#N: CC(=O)CC([NH-])C#N, 46.9
[CH2]C(=O)CC(N)C#N: [CH2-]C(=O)CC(N)C#N, 57.7
CC(=O)[CH]C(N)C#N: CC(=O)[CH-]C(N)C#N, 60.6
[C]#CCc1ccc(-c2cccs2)cc1: [C-]#CCc1ccc(-c2cccs2)cc1, 73.7